# Geometry and vibrations (computed, isolated molecules, Å, at the energy minimum)

## CC(=O)OCCCC(F)(F)F, C6H9F3O2

Vibrational wavenumbers, cm⁻¹: 31, 33, 50, 61, 116, 147, 177, 206, 266, 364, 388, 422, 467, 544, 559, 607, 644, 673, 770, 851, 895, 932, 970, 1016, 1062, 1073, 1101, 1115, 1178, 1194, 1266, 1281, 1287, 1295, 1350, 1370, 1402, 1427, 1442, 1481, 1486, 1488, 1502, 1520, 1805, 3061, 3062, 3068, 3075, 3108, 3120, 3138, 3142, 3183
Zero-point energy: 402 kJ/mol
Entropy at 298.15 K (vibrations below 60 cm^-1 counted as 60): 458.5 J/(mol K)
Rotational constants (GHz): 2.619, 0.401, 0.378

20
C6H9F3O2
F -2.437 0.060 2.533
H -1.595 -0.183 0.073
H 0.109 0.074 1.882
H 2.050 0.771 0.491
H 0.138 1.812 1.618
C -1.415 0.785 0.537
H -1.554 1.555 -0.222
F -2.378 2.183 2.173
C -2.485 0.990 1.570
F -3.706 0.933 1.026
C 1.050 0.690 0.069
H 0.531 -2.371 -2.400
H 2.265 -2.525 -2.775
O 2.653 -0.178 -1.821
H 0.956 1.437 -0.719
C 1.784 -0.929 -1.464
C -0.014 0.850 1.128
H 1.623 -3.033 -1.194
C 1.540 -2.307 -1.999
O 0.888 -0.616 -0.506

## C1C[C@H]2[C@@H]1CC[C@H]1O[C@@H]21, C8H12O

Vibrational wavenumbers, cm⁻¹: 132, 195, 269, 325, 357, 412, 465, 609, 635, 684, 754, 800, 807, 856, 886, 916, 950, 960, 974, 994, 1010, 1071, 1077, 1090, 1098, 1148, 1183, 1194, 1232, 1248, 1260, 1263, 1281, 1291, 1295, 1341, 1374, 1386, 1397, 1402, 1474, 1485, 1489, 1496, 1509, 3028, 3046, 3048, 3060, 3066, 3074, 3075, 3096, 3113, 3123, 3134, 3136
Zero-point energy: 491 kJ/mol
Entropy at 298.15 K (vibrations below 60 cm^-1 counted as 60): 347.5 J/(mol K)
Rotational constants (GHz): 2.883, 1.701, 1.294

21
C8H12O
H -2.362 0.995 -1.511
H 2.301 -1.789 -1.085
H 0.057 1.562 -1.501
C 1.553 -0.973 0.830
C -0.194 0.662 -0.938
H -0.541 -1.058 1.259
O 0.186 -1.808 -1.068
H -1.729 2.361 0.482
C 0.573 -0.495 -1.507
C 1.449 -1.289 -0.639
H -2.011 -0.495 -0.610
H -2.159 0.931 1.440
C -1.572 1.290 0.595
C -0.069 0.929 0.585
H 1.772 -1.893 1.376
C 0.272 -0.336 1.357
C -1.726 0.546 -0.752
H 0.374 -0.106 2.419
H 0.622 1.727 0.858
H 0.800 -0.457 -2.567
H 2.405 -0.303 0.979

## OB(O)[C@H](Cl)Cc1ccccc1, C8H10BClO2

Vibrational wavenumbers, cm⁻¹: 30, 46, 82, 83, 163, 211, 223, 346, 364, 394, 414, 455, 494, 541, 587, 624, 629, 639, 710, 732, 768, 789, 845, 863, 936, 959, 991, 1006, 1009, 1021, 1031, 1052, 1057, 1102, 1171, 1180, 1201, 1222, 1240, 1241, 1335, 1359, 1366, 1414, 1449, 1484, 1489, 1534, 1632, 1655, 3044, 3081, 3097, 3175, 3179, 3188, 3197, 3208, 3814, 3852
Zero-point energy: 455 kJ/mol
Entropy at 298.15 K (vibrations below 60 cm^-1 counted as 60): 444.8 J/(mol K)
Rotational constants (GHz): 1.165, 0.619, 0.501

22
C8H10BClO2
H 1.784 0.837 3.523
H -0.994 1.756 -1.552
H -1.413 -0.736 1.145
Cl 1.146 0.152 -2.641
C 0.820 1.689 0.387
C 1.550 1.699 1.570
H 2.374 2.389 1.686
C 0.153 -0.051 2.444
H 1.080 2.367 -0.415
H -1.132 -0.228 -2.965
C -0.576 -0.058 1.260
H -1.695 -3.142 -0.808
H -0.116 -0.726 3.245
H 1.360 -2.080 -1.670
C -1.019 0.776 -1.076
B -0.531 -1.758 -1.498
O 0.566 -2.540 -1.381
H -2.064 0.530 -0.875
O -1.750 -2.239 -1.130
C 1.219 0.828 2.602
C -0.513 -0.274 -2.070
C -0.249 0.809 0.217

## O=C(CF)[C@H](O)c1ccc(F)cc1, C9H8F2O2

Vibrational wavenumbers, cm⁻¹: 31, 63, 67, 93, 156, 188, 206, 302, 362, 368, 416, 423, 449, 487, 515, 550, 577, 640, 644, 733, 791, 831, 834, 855, 882, 960, 980, 1020, 1034, 1094, 1108, 1129, 1177, 1197, 1217, 1252, 1268, 1286, 1314, 1323, 1362, 1392, 1433, 1451, 1484, 1551, 1646, 1658, 1774, 3056, 3067, 3137, 3196, 3197, 3218, 3218, 3717
Zero-point energy: 409 kJ/mol
Entropy at 298.15 K (vibrations below 60 cm^-1 counted as 60): 451.6 J/(mol K)
Rotational constants (GHz): 1.402, 0.492, 0.426

21
C9H8F2O2
H 2.196 -0.385 -0.382
C -1.122 -1.825 1.318
O 1.264 2.436 -1.319
C -2.296 -1.561 0.640
C 1.403 1.958 0.990
C 1.344 0.105 -0.859
H 1.983 2.871 1.098
O 1.445 -0.001 -2.251
H -3.271 -0.620 -1.012
H -1.137 0.323 -1.897
F -3.445 -2.073 1.109
H 0.386 2.120 1.349
H 1.406 0.901 -2.595
C 0.062 -0.510 -0.328
C -1.139 -0.266 -0.991
C -2.331 -0.793 -0.511
H 0.993 -1.483 1.341
H -1.140 -2.441 2.205
C 0.063 -1.290 0.824
F 1.984 0.958 1.744
C 1.353 1.577 -0.471

## BrCC1CC1, C4H7Br

Vibrational wavenumbers, cm⁻¹: 93, 180, 313, 377, 652, 776, 807, 848, 884, 938, 992, 1050, 1078, 1109, 1140, 1201, 1226, 1252, 1260, 1415, 1476, 1488, 1519, 3095, 3146, 3150, 3159, 3182, 3233, 3246
Zero-point energy: 265 kJ/mol
Entropy at 298.15 K (vibrations below 60 cm^-1 counted as 60): 325.9 J/(mol K)
Rotational constants (GHz): 11.461, 1.380, 1.301

12
C4H7Br
C 1.275 -0.120 0.383
C -0.227 -0.232 0.437
H -1.050 -1.783 -0.814
Br -2.740 0.020 -0.905
H -0.424 -0.371 -1.692
H 0.333 1.700 -0.477
H 0.407 1.690 1.342
H -0.660 -0.561 1.371
H 1.759 -0.362 -0.552
C 0.423 1.117 0.429
C -0.927 -0.705 -0.789
H 1.831 -0.393 1.266